Computed reaction thermochemistry (gas phase, 298.15 K, ±0.8 kcal/mol)

{"reaction": "CC(=O)Nc1ccncc1C(C)=O + O -> CC(=O)Nc1ccncc1C(C)(O)O", "type": "hydration of the carbonyl group", "reaction_enthalpy_kcal_per_mol": 0.3, "gibbs_energy_of_reaction_kcal_per_mol": 12.1}
{"reaction": "CC(=O)Nc1ccncc1C(C)=O + ClCl -> CC(=O)c1cnccc1NC(=O)CCl + Cl", "type": "chlorination of a saturated carbon", "reaction_enthalpy_kcal_per_mol": -25.0, "gibbs_energy_of_reaction_kcal_per_mol": -23.8}
{"reaction": "CC(=O)Nc1ccncc1C(C)=O + [H][H] -> CC(=O)Nc1ccncc1C(C)O", "type": "hydrogenation of the C=O bond", "reaction_enthalpy_kcal_per_mol": -10.4, "gibbs_energy_of_reaction_kcal_per_mol": -1.6}
{"reaction": "CC(=O)Nc1ccncc1C(C)=O + CN -> CN=C(C)c1cnccc1NC(C)=O + O", "type": "imine formation with methylamine", "reaction_enthalpy_kcal_per_mol": -0.4, "gibbs_energy_of_reaction_kcal_per_mol": 1.0}
{"reaction": "CC(=O)Nc1ccncc1C(C)=O + C#N -> CC(=O)Nc1ccncc1C(C)(O)C#N", "type": "addition of hydrogen cyanide to the carbonyl group", "reaction_enthalpy_kcal_per_mol": -2.2, "gibbs_energy_of_reaction_kcal_per_mol": 9.3}
{"reaction": "CC(=O)Nc1ccncc1C(C)=O + O -> CC(=O)O + CC(=O)c1cnccc1N", "type": "hydrolysis of the C(=O)-N bond", "reaction_enthalpy_kcal_per_mol": -0.4, "gibbs_energy_of_reaction_kcal_per_mol": -2.2}
{"reaction": "CC(=O)Nc1ccncc1C(C)=O + ClCl -> CC(=O)Nc1ccnc(Cl)c1C(C)=O + Cl", "type": "chlorination of the aromatic ring", "reaction_enthalpy_kcal_per_mol": -24.9, "gibbs_energy_of_reaction_kcal_per_mol": -24.3}
{"reaction": "CC(=O)Nc1ccncc1C(C)=O + O[N+](=O)[O-] -> CC(=O)Nc1cc([N+](=O)[O-])ncc1C(C)=O + O", "type": "nitration of the aromatic ring with nitric acid", "reaction_enthalpy_kcal_per_mol": -26.9, "gibbs_energy_of_reaction_kcal_per_mol": -25.6}
{"reaction": "CC(=O)Nc1ccncc1C(C)C + O[N+](=O)[O-] -> CC(=O)Nc1cc([N+](=O)[O-])ncc1C(C)C + O", "type": "nitration of the aromatic ring with nitric acid", "reaction_enthalpy_kcal_per_mol": -28.9, "gibbs_energy_of_reaction_kcal_per_mol": -27.5}
{"reaction": "CC(=O)Nc1ccncc1C(C)C + C -> CC + CC(C)c1cnccc1NC=O", "type": "exchange of groups with methane", "reaction_enthalpy_kcal_per_mol": 8.9, "gibbs_energy_of_reaction_kcal_per_mol": 8.8}
{"reaction": "CC(=O)Nc1ccncc1C(C)C + ClCl -> CC(C)c1cnccc1NC(=O)CCl + Cl", "type": "chlorination of a saturated carbon", "reaction_enthalpy_kcal_per_mol": -27.2, "gibbs_energy_of_reaction_kcal_per_mol": -25.9}
{"reaction": "CC(=O)Nc1ccncc1C(C)C + ClCl -> CC(=O)Nc1ccncc1C(C)CCl + Cl", "type": "chlorination of a saturated carbon", "reaction_enthalpy_kcal_per_mol": -29.2, "gibbs_energy_of_reaction_kcal_per_mol": -28.6}
{"reaction": "CC(=O)Nc1ccncc1C(C)C + ClCl -> CC(=O)Nc1cc(Cl)ncc1C(C)C + Cl", "type": "chlorination of the aromatic ring", "reaction_enthalpy_kcal_per_mol": -30.9, "gibbs_energy_of_reaction_kcal_per_mol": -30.4}
{"reaction": "CC(=O)Nc1ccncc1C(C)C + ClCl -> CC(=O)Nc1ccnc(Cl)c1C(C)C + Cl", "type": "chlorination of the aromatic ring", "reaction_enthalpy_kcal_per_mol": -28.4, "gibbs_energy_of_reaction_kcal_per_mol": -28.3}
{"reaction": "CC(=O)Nc1ccncc1C(C)C + O -> CC(=O)O + CC(C)c1cnccc1N", "type": "hydrolysis of the C(=O)-N bond", "reaction_enthalpy_kcal_per_mol": -0.5, "gibbs_energy_of_reaction_kcal_per_mol": -1.7}
{"reaction": "CC(=O)Nc1ccncc1C(C)C + O[N+](=O)[O-] -> CC(=O)Nc1ccnc([N+](=O)[O-])c1C(C)C + O", "type": "nitration of the aromatic ring with nitric acid", "reaction_enthalpy_kcal_per_mol": -26.0, "gibbs_energy_of_reaction_kcal_per_mol": -25.2}
{"reaction": "CC(=O)Nc1ccncc1C(F)(F)F + C -> CC(=O)Nc1ccncc1C + FC(F)F", "type": "exchange of groups with methane", "reaction_enthalpy_kcal_per_mol": 1.1, "gibbs_energy_of_reaction_kcal_per_mol": -0.9}
{"reaction": "CC(=O)Nc1ccncc1C(F)(F)F + O -> CC(=O)O + Nc1ccncc1C(F)(F)F", "type": "hydrolysis of the C(=O)-N bond", "reaction_enthalpy_kcal_per_mol": -3.4, "gibbs_energy_of_reaction_kcal_per_mol": -4.8}
{"reaction": "CC(=O)Nc1ccncc1C(F)(F)F + ClCl -> CC(=O)Nc1ccnc(Cl)c1C(F)(F)F + Cl", "type": "chlorination of the aromatic ring", "reaction_enthalpy_kcal_per_mol": -26.3, "gibbs_energy_of_reaction_kcal_per_mol": -25.4}
{"reaction": "CC(=O)Nc1ccncc1C(F)(F)F + ClCl -> O=C(CCl)Nc1ccncc1C(F)(F)F + Cl", "type": "chlorination of a saturated carbon", "reaction_enthalpy_kcal_per_mol": -28.1, "gibbs_energy_of_reaction_kcal_per_mol": -26.9}
{"reaction": "CC(=O)Nc1ccncc1C(F)(F)F + O[N+](=O)[O-] -> CC(=O)Nc1cc([N+](=O)[O-])ncc1C(F)(F)F + O", "type": "nitration of the aromatic ring with nitric acid", "reaction_enthalpy_kcal_per_mol": -28.8, "gibbs_energy_of_reaction_kcal_per_mol": -27.5}
{"reaction": "CC(=O)Nc1ccncc1C1CC1 + O[N+](=O)[O-] -> CC(=O)Nc1c(C2CC2)cncc1[N+](=O)[O-] + O", "type": "nitration of the aromatic ring with nitric acid", "reaction_enthalpy_kcal_per_mol": -23.9, "gibbs_energy_of_reaction_kcal_per_mol": -22.1}
{"reaction": "CC(=O)Nc1ccncc1C1CC1 + ClCl -> CC(=O)Nc1ccncc1C1(Cl)CC1 + Cl", "type": "chlorination of a saturated carbon", "reaction_enthalpy_kcal_per_mol": -29.2, "gibbs_energy_of_reaction_kcal_per_mol": -28.4}
{"reaction": "CC(=O)Nc1ccncc1C1CC1 + [H][H] -> CC(=O)Nc1ccncc1C(C)C", "type": "opening of the three-membered ring with hydrogen", "reaction_enthalpy_kcal_per_mol": -34.3, "gibbs_energy_of_reaction_kcal_per_mol": -26.2}
{"reaction": "CC(=O)Nc1ccncc1C1CC1 + ClCl -> CC(=O)Nc1ccnc(Cl)c1C1CC1 + Cl", "type": "chlorination of the aromatic ring", "reaction_enthalpy_kcal_per_mol": -29.7, "gibbs_energy_of_reaction_kcal_per_mol": -28.9}
{"reaction": "CC(=O)Nc1ccncc1C1CC1 + ClCl -> O=C(CCl)Nc1ccncc1C1CC1 + Cl", "type": "chlorination of a saturated carbon", "reaction_enthalpy_kcal_per_mol": -27.0, "gibbs_energy_of_reaction_kcal_per_mol": -25.8}
{"reaction": "CC(=O)Nc1ccncc1C1CC1 + C -> CC + O=CNc1ccncc1C1CC1", "type": "exchange of groups with methane", "reaction_enthalpy_kcal_per_mol": 9.0, "gibbs_energy_of_reaction_kcal_per_mol": 8.8}
{"reaction": "CC(=O)Nc1ccncc1C1CC1 + O[N+](=O)[O-] -> CC(=O)Nc1cc([N+](=O)[O-])ncc1C1CC1 + O", "type": "nitration of the aromatic ring with nitric acid", "reaction_enthalpy_kcal_per_mol": -28.6, "gibbs_energy_of_reaction_kcal_per_mol": -27.3}
{"reaction": "CC(=O)Nc1ccncc1C1CC1 + O -> CC(=O)O + Nc1ccncc1C1CC1", "type": "hydrolysis of the C(=O)-N bond", "reaction_enthalpy_kcal_per_mol": 0.2, "gibbs_energy_of_reaction_kcal_per_mol": -1.1}
{"reaction": "CC(=O)Nc1ccncc1C=O + CN -> CN=Cc1cnccc1NC(C)=O + O", "type": "imine formation with methylamine", "reaction_enthalpy_kcal_per_mol": -6.5, "gibbs_energy_of_reaction_kcal_per_mol": -5.2}
{"reaction": "CC(=O)Nc1ccncc1C=O + OO -> CC(=O)Nc1ccncc1C(=O)O + O", "type": "oxidation of the C(=O)-H group with hydrogen peroxide", "reaction_enthalpy_kcal_per_mol": -85.8, "gibbs_energy_of_reaction_kcal_per_mol": -84.5}
{"reaction": "CC(=O)Nc1ccncc1C=O + NO -> CC(=O)Nc1ccncc1C=NO + O", "type": "oxime formation", "reaction_enthalpy_kcal_per_mol": -11.5, "gibbs_energy_of_reaction_kcal_per_mol": -10.3}
{"reaction": "CC(=O)Nc1ccncc1C=O + [H][H] -> CC(=O)Nc1ccncc1CO", "type": "hydrogenation of the C=O bond", "reaction_enthalpy_kcal_per_mol": -12.4, "gibbs_energy_of_reaction_kcal_per_mol": -4.0}
{"reaction": "CC(=O)Nc1ccncc1C=O + ClCl -> O=Cc1cnccc1NC(=O)CCl + Cl", "type": "chlorination of a saturated carbon", "reaction_enthalpy_kcal_per_mol": -24.8, "gibbs_energy_of_reaction_kcal_per_mol": -23.7}
{"reaction": "CC(=O)Nc1ccncc1C=O + C#N -> CC(=O)Nc1ccncc1C(O)C#N", "type": "addition of hydrogen cyanide to the carbonyl group", "reaction_enthalpy_kcal_per_mol": -6.3, "gibbs_energy_of_reaction_kcal_per_mol": 5.5}
{"reaction": "CC(=O)Nc1ccncc1C=O + O -> CC(=O)O + Nc1ccncc1C=O", "type": "hydrolysis of the C(=O)-N bond", "reaction_enthalpy_kcal_per_mol": -0.4, "gibbs_energy_of_reaction_kcal_per_mol": -2.1}
{"reaction": "CC(=O)Nc1ccncc1C=O + O[N+](=O)[O-] -> CC(=O)Nc1cc([N+](=O)[O-])ncc1C=O + O", "type": "nitration of the aromatic ring with nitric acid", "reaction_enthalpy_kcal_per_mol": -26.3, "gibbs_energy_of_reaction_kcal_per_mol": -25.0}
{"reaction": "CC(=O)Nc1ccncc1CO + O[N+](=O)[O-] -> CC(=O)Nc1c(CO)cncc1[N+](=O)[O-] + O", "type": "nitration of the aromatic ring with nitric acid", "reaction_enthalpy_kcal_per_mol": -25.6, "gibbs_energy_of_reaction_kcal_per_mol": -23.4}
{"reaction": "CC(=O)Nc1ccncc1CO -> CC(=O)Nc1ccncc1C=O + [H][H]", "type": "loss of hydrogen from the alcohol", "reaction_enthalpy_kcal_per_mol": 12.4, "gibbs_energy_of_reaction_kcal_per_mol": 4.0}
{"reaction": "CC(=O)Nc1ccncc1CO + ClCl -> O=C(CCl)Nc1ccncc1CO + Cl", "type": "chlorination of a saturated carbon", "reaction_enthalpy_kcal_per_mol": -25.9, "gibbs_energy_of_reaction_kcal_per_mol": -24.7}
{"reaction": "CC(=O)Nc1ccncc1CO + ClCl -> CC(=O)Nc1c(Cl)cncc1CO + Cl", "type": "chlorination of the aromatic ring", "reaction_enthalpy_kcal_per_mol": -26.6, "gibbs_energy_of_reaction_kcal_per_mol": -25.6}
{"reaction": "CC(=O)Nc1ccncc1CO + O[N+](=O)[O-] -> CC(=O)Nc1cc([N+](=O)[O-])ncc1CO + O", "type": "nitration of the aromatic ring with nitric acid", "reaction_enthalpy_kcal_per_mol": -28.1, "gibbs_energy_of_reaction_kcal_per_mol": -26.7}
{"reaction": "CC(=O)Nc1ccncc1CO + ClCl -> CC(=O)Nc1ccncc1C(O)Cl + Cl", "type": "chlorination of a saturated carbon", "reaction_enthalpy_kcal_per_mol": -31.3, "gibbs_energy_of_reaction_kcal_per_mol": -30.7}
{"reaction": "CC(=O)Nc1ccncc1CO + C -> CC(=O)Nc1ccncc1C + CO", "type": "exchange of groups with methane", "reaction_enthalpy_kcal_per_mol": 7.2, "gibbs_energy_of_reaction_kcal_per_mol": 4.8}
{"reaction": "CC(=O)Nc1ccncc1CO + O -> CC(=O)O + Nc1ccncc1CO", "type": "hydrolysis of the C(=O)-N bond", "reaction_enthalpy_kcal_per_mol": 0.2, "gibbs_energy_of_reaction_kcal_per_mol": -1.0}